**Proton affinities, calculated (gas phase, 298.15 K, ±2 kJ/mol)**

C[Si](C)(C)C1CCO1

| ion formed | atom | proton affinity (kJ/mol) |
| --- | --- | --- |
| C[Si](C)(C)C1CC[OH+]1 | O | 856.7 |

CC(C)c1cc(N(C)C)cc([N+](=O)[O-])c1

| ion formed | atom | proton affinity (kJ/mol) |
| --- | --- | --- |
| CC(C)c1cc([N+](=O)[O-])cc([NH+](C)C)c1 | N | 912.1 |